Heats of reaction (computed, gas phase, 298.15 K, ±3 kJ/mol):

reaction	type	heat of reaction (kJ/mol)	ΔG (kJ/mol)
NC(=O)CC(=O)OO + [H][H] ⇌ NC(=O)CC(=O)O + O	reduction of the hydroperoxide with hydrogen	-330.9	-341.7
NC(=O)CC(=O)OO + ClCl ⇌ NC(=O)C(Cl)C(=O)OO + Cl	chlorination of a saturated carbon	-88.7	-86.9
NC(=O)CC(=O)OO + O ⇌ N + O=C(O)CC(=O)OO	hydrolysis of the C(=O)-N bond	17.2	16.4
NC(=O)CC(=O)OO + C ⇌ CCC(=O)OO + NC=O	exchange of groups with methane	29.8	18.9
NC(=O)CC(=O)OO + CSC ⇌ NC(=O)CC(=O)O + CS(C)=O	oxidation of dimethyl sulfide by the hydroperoxide	-203.3	-203.3
NC(=O)CC(=O)OO + C ⇌ CC(=O)OO + CC(N)=O	exchange of groups with methane	4.5	-12.0
CSN1CC(c2ccccc2)CC1=O + O[N+](=O)[O-] ⇌ CSN1CC(c2ccc([N+](=O)[O-])cc2)CC1=O + O	nitration of the aromatic ring with nitric acid	-125.8	-119.3
CSN1CC(c2ccccc2)CC1=O + ClCl ⇌ CSN1CC(c2cccc(Cl)c2)CC1=O + Cl	chlorination of the aromatic ring	-122.8	-120.0
CSN1CC(c2ccccc2)CC1=O + O[N+](=O)[O-] ⇌ CSN1CC(c2cccc([N+](=O)[O-])c2)CC1=O + O	nitration of the aromatic ring with nitric acid	-126.3	-119.3
CSN1CC(c2ccccc2)CC1=O + ClCl ⇌ O=C1CC(c2ccccc2)CN1SCCl + Cl	chlorination of a saturated carbon	-117.7	-112.3
CSN1CC(c2ccccc2)CC1=O + ClCl ⇌ CSN1CC(c2ccccc2Cl)CC1=O + Cl	chlorination of the aromatic ring	-124.7	-120.1
CSN1CC(c2ccccc2)CC1=O + ClCl ⇌ CSN1CC(Cl)(c2ccccc2)CC1=O + Cl	chlorination of a saturated carbon	-123.4	-120.0
Oc1cc(S)ccc1F + O[N+](=O)[O-] ⇌ O=[N+]([O-])c1c(S)ccc(F)c1O + O	nitration of the aromatic ring with nitric acid	-104.2	-93.5
Oc1cc(S)ccc1F + O[N+](=O)[O-] ⇌ O=[N+]([O-])c1cc(F)c(O)cc1S + O	nitration of the aromatic ring with nitric acid	-112.2	-102.2
Oc1cc(S)ccc1F + ClCl ⇌ Oc1c(F)ccc(S)c1Cl + Cl	chlorination of the aromatic ring	-113.4	-109.3
Oc1cc(S)ccc1F + ClCl ⇌ Oc1cc(S)cc(Cl)c1F + Cl	chlorination of the aromatic ring	-109.9	-107.3
COC(=O)c1cnccc1C(C)(C)C + C ⇌ CC + COC(=O)c1cnccc1C(C)C	exchange of groups with methane	-0.2	-6.7
COC(=O)c1cnccc1C(C)(C)C + ClCl ⇌ CC(C)(C)c1ccncc1C(=O)OCCl + Cl	chlorination of a saturated carbon	-117.2	-113.6
COC(=O)c1cnccc1C(C)(C)C + ClCl ⇌ COC(=O)c1cnc(Cl)cc1C(C)(C)C + Cl	chlorination of the aromatic ring	-129.5	-127.4
COC(=O)c1cnccc1C(C)(C)C + ClCl ⇌ COC(=O)c1c(C(C)(C)C)ccnc1Cl + Cl	chlorination of the aromatic ring	-123.6	-121.1
COC(=O)c1cnccc1C(C)(C)C + O ⇌ CC(C)(C)c1ccncc1C(=O)O + CO	hydrolysis of the C(=O)-O bond	22.9	17.6
COC(=O)c1cnccc1C(C)(C)C + ClCl ⇌ COC(=O)c1cnccc1C(C)(C)CCl + Cl	chlorination of a saturated carbon	-120.8	-117.8
COC(=O)c1cnccc1C(C)(C)C + O[N+](=O)[O-] ⇌ COC(=O)c1cncc([N+](=O)[O-])c1C(C)(C)C + O	nitration of the aromatic ring with nitric acid	-84.6	-78.0
COC(=O)c1cnccc1C(C)(C)C + O[N+](=O)[O-] ⇌ COC(=O)c1cnc([N+](=O)[O-])cc1C(C)(C)C + O	nitration of the aromatic ring with nitric acid	-119.9	-114.5
C#Cc1cc(Cl)on1 + ClCl ⇌ C#Cc1noc(Cl)c1Cl + Cl	chlorination of the aromatic ring	-98.9	-97.4
C#Cc1cc(Cl)on1 + [H][H] ⇌ C=Cc1cc(Cl)on1	hydrogenation of the C#C bond to C=C	-189.2	-152.1
C#Cc1cc(Cl)on1 + O[N+](=O)[O-] ⇌ C#Cc1noc(Cl)c1[N+](=O)[O-] + O	nitration of the aromatic ring with nitric acid	-80.3	-74.9
CC1CN(c2ccccc2)CCO1 + ClCl ⇌ CC1CN(c2ccc(Cl)cc2)CCO1 + Cl	chlorination of the aromatic ring	-122.8	-120.6
CC1CN(c2ccccc2)CCO1 + ClCl ⇌ CC1CN(c2ccccc2Cl)CCO1 + Cl	chlorination of the aromatic ring	-119.1	-115.7
CC1CN(c2ccccc2)CCO1 + ClCl ⇌ ClCC1CN(c2ccccc2)CCO1 + Cl	chlorination of a saturated carbon	-114.7	-112.4
CC1CN(c2ccccc2)CCO1 + O[N+](=O)[O-] ⇌ CC1CN(c2ccc([N+](=O)[O-])cc2)CCO1 + O	nitration of the aromatic ring with nitric acid	-134.6	-128.5
CC1CN(c2ccccc2)CCO1 + O[N+](=O)[O-] ⇌ CC1CN(c2ccccc2[N+](=O)[O-])CCO1 + O	nitration of the aromatic ring with nitric acid	-107.3	-100.9
CC1CN(c2ccccc2)CCO1 + ClCl ⇌ CC1OCCN(c2ccccc2)C1Cl + Cl	chlorination of a saturated carbon	-139.7	-136.5